Calculated conformers (isolated molecules, atoms numbered as in the SMILES, hydrogens last, ±0.1 kcal/mol)

COC/C(O)=C/C(=O)Cc1ccc(N)cc1

{"conformer": "1", "shape": "C1-O2-C3-C4 -79°; O2-C3-C4-O5 168°; C3-C4-O5-H22 179°; C4-C6-C7-O8 2°; C6-C7-C9-C10 54°; hydrogen bond O5-H···O8 1.66 Å", "relative_energy_kcal_per_mol": 0.00}
{"conformer": "2", "shape": "C1-O2-C3-C4 -178°; O2-C3-C4-O5 -178°; C3-C4-O5-H22 -179°; C4-C6-C7-O8 0°; C6-C7-C9-C10 67°; hydrogen bond O5-H···O8 1.66 Å", "relative_energy_kcal_per_mol": 0.22}
{"conformer": "3", "shape": "C1-O2-C3-C4 -179°; O2-C3-C4-O5 -179°; C3-C4-O5-H22 -180°; C4-C6-C7-O8 -1°; C6-C7-C9-C10 62°; hydrogen bond O5-H···O8 1.65 Å", "relative_energy_kcal_per_mol": 0.25}
{"conformer": "4", "shape": "C1-O2-C3-C4 82°; O2-C3-C4-O5 -169°; C3-C4-O5-H22 -178°; C4-C6-C7-O8 0°; C6-C7-C9-C10 63°; hydrogen bond O5-H···O8 1.65 Å", "relative_energy_kcal_per_mol": 0.39}
{"conformer": "5", "shape": "C1-O2-C3-C4 -180°; O2-C3-C4-O5 -179°; C3-C4-O5-H22 -180°; C4-C6-C7-O8 0°; C6-C7-C9-C10 -171°; hydrogen bond O5-H···O8 1.65 Å", "relative_energy_kcal_per_mol": 1.30}

COC/C(O)=C\C(=O)Cc1ccc(N)cc1

{"conformer": "1", "shape": "C1-O2-C3-C4 -177°; O2-C3-C4-O5 3°; C3-C4-O5-H22 -1°; C4-C6-C7-O8 -3°; C6-C7-C9-C10 69°; hydrogen bond O5-H···O2 1.86 Å", "relative_energy_kcal_per_mol": 0.00}
{"conformer": "2", "shape": "C1-O2-C3-C4 -178°; O2-C3-C4-O5 -1°; C3-C4-O5-H22 1°; C4-C6-C7-O8 2°; C6-C7-C9-C10 70°; hydrogen bond O5-H···O2 1.85 Å", "relative_energy_kcal_per_mol": 0.04}
{"conformer": "3", "shape": "C1-O2-C3-C4 178°; O2-C3-C4-O5 -4°; C3-C4-O5-H22 1°; C4-C6-C7-O8 3°; C6-C7-C9-C10 172°; hydrogen bond O5-H···O2 1.85 Å", "relative_energy_kcal_per_mol": 1.09}
{"conformer": "4", "shape": "C1-O2-C3-C4 -178°; O2-C3-C4-O5 2°; C3-C4-O5-H22 0°; C4-C6-C7-O8 -1°; C6-C7-C9-C10 -177°; hydrogen bond O5-H···O2 1.85 Å", "relative_energy_kcal_per_mol": 1.26}

COC/C(O)=C/C(=O)Cc1cccs1

{"conformer": "1", "shape": "C1-O2-C3-C4 80°; O2-C3-C4-O5 -169°; C3-C4-O5-H20 -179°; C4-C6-C7-O8 -3°; C6-C7-C9-C10 -40°; hydrogen bond O5-H···O8 1.66 Å", "relative_energy_kcal_per_mol": 0.00}
{"conformer": "2", "shape": "C1-O2-C3-C4 -81°; O2-C3-C4-O5 170°; C3-C4-O5-H20 179°; C4-C6-C7-O8 3°; C6-C7-C9-C10 72°; hydrogen bond O5-H···O8 1.67 Å", "relative_energy_kcal_per_mol": 0.33}
{"conformer": "3", "shape": "C1-O2-C3-C4 180°; O2-C3-C4-O5 -180°; C3-C4-O5-H20 180°; C4-C6-C7-O8 1°; C6-C7-C9-C10 -59°; hydrogen bond O5-H···O8 1.66 Å", "relative_energy_kcal_per_mol": 0.57}
{"conformer": "4", "shape": "C1-O2-C3-C4 -178°; O2-C3-C4-O5 -177°; C3-C4-O5-H20 -180°; C4-C6-C7-O8 1°; C6-C7-C9-C10 72°; hydrogen bond O5-H···O8 1.66 Å", "relative_energy_kcal_per_mol": 0.57}
{"conformer": "5", "shape": "C1-O2-C3-C4 -179°; O2-C3-C4-O5 -178°; C3-C4-O5-H20 180°; C4-C6-C7-O8 0°; C6-C7-C9-C10 77°; hydrogen bond O5-H···O8 1.65 Å", "relative_energy_kcal_per_mol": 0.58}

COC/C(O)=C\C(=O)Cc1cccs1

{"conformer": "1", "shape": "C1-O2-C3-C4 -179°; O2-C3-C4-O5 0°; C3-C4-O5-H20 0°; C4-C6-C7-O8 0°; C6-C7-C9-C10 -59°; hydrogen bond O5-H···O2 1.85 Å", "relative_energy_kcal_per_mol": 0.00}
{"conformer": "2", "shape": "C1-O2-C3-C4 178°; O2-C3-C4-O5 -2°; C3-C4-O5-H20 1°; C4-C6-C7-O8 1°; C6-C7-C9-C10 67°; hydrogen bond O5-H···O2 1.85 Å", "relative_energy_kcal_per_mol": 0.23}
{"conformer": "3", "shape": "C1-O2-C3-C4 -179°; O2-C3-C4-O5 2°; C3-C4-O5-H20 -1°; C4-C6-C7-O8 -2°; C6-C7-C9-C10 71°; hydrogen bond O5-H···O2 1.86 Å", "relative_energy_kcal_per_mol": 0.25}
{"conformer": "4", "shape": "C1-O2-C3-C4 -87°; O2-C3-C4-O5 -16°; C3-C4-O5-H20 2°; C4-C6-C7-O8 7°; C6-C7-C9-C10 68°; hydrogen bond O5-H···O2 1.91 Å", "relative_energy_kcal_per_mol": 0.98}
{"conformer": "5", "shape": "C1-O2-C3-C4 87°; O2-C3-C4-O5 17°; C3-C4-O5-H20 -2°; C4-C6-C7-O8 -7°; C6-C7-C9-C10 61°; hydrogen bond O5-H···O2 1.91 Å", "relative_energy_kcal_per_mol": 1.04}

COCCC(=O)/C=C(/N)O

{"conformer": "1", "shape": "C1-O2-C3-C4 175°; O2-C3-C4-C5 -67°; C3-C4-C5-O6 -55°; C4-C5-C7-C8 -180°; C7-C8-N9-H19 -168°; hydrogen bond O10-H···O6 1.49 Å", "relative_energy_kcal_per_mol": 0.00}
{"conformer": "2", "shape": "C1-O2-C3-C4 -179°; O2-C3-C4-C5 178°; C3-C4-C5-O6 -50°; C4-C5-C7-C8 179°; C7-C8-N9-H19 -175°; hydrogen bond O10-H···O6 1.48 Å", "relative_energy_kcal_per_mol": 0.50}
{"conformer": "3", "shape": "C1-O2-C3-C4 -76°; O2-C3-C4-C5 80°; C3-C4-C5-O6 45°; C4-C5-C7-C8 -178°; C7-C8-N9-H19 -12°; hydrogen bond O10-H···O6 1.50 Å", "relative_energy_kcal_per_mol": 1.07}
{"conformer": "4", "shape": "C1-O2-C3-C4 76°; O2-C3-C4-C5 174°; C3-C4-C5-O6 -58°; C4-C5-C7-C8 -179°; C7-C8-N9-H19 11°; hydrogen bond O10-H···O6 1.48 Å", "relative_energy_kcal_per_mol": 1.84}

COCCC(=O)/C=C(/O)C(N)=O

{"conformer": "1", "shape": "C1-O2-C3-C4 180°; O2-C3-C4-C5 179°; C3-C4-C5-O6 0°; C4-C5-C7-C8 -180°; C7-C8-O9-H21 180°; hydrogen bond O9-H···O12 1.80 Å; hydrogen bond N11-H···O6 1.70 Å", "relative_energy_kcal_per_mol": 0.00}
{"conformer": "2", "shape": "C1-O2-C3-C4 -178°; O2-C3-C4-C5 63°; C3-C4-C5-O6 71°; C4-C5-C7-C8 -178°; C7-C8-O9-H21 -179°; hydrogen bond O9-H···O12 1.81 Å; hydrogen bond N11-H···O6 1.69 Å", "relative_energy_kcal_per_mol": 0.25}
{"conformer": "3", "shape": "C1-O2-C3-C4 78°; O2-C3-C4-C5 175°; C3-C4-C5-O6 5°; C4-C5-C7-C8 -179°; C7-C8-O9-H21 -180°; hydrogen bond O9-H···O12 1.80 Å; hydrogen bond N11-H···O6 1.70 Å", "relative_energy_kcal_per_mol": 1.59}